**Conformers, calculated (gas phase, atoms numbered as in the SMILES, hydrogens last, ±0.4 kJ/mol)**

**CNc1cnnc(C(=O)[C@@]2(OC)CC[C@@H]3CCS[C@H]3C2)c1**

{"conformer": "1", "shape": "C1-N2-C3-C4 12°; N6-C7-C8-O9 -171°; C7-C8-C10-O11 179°; C8-C10-O11-C12 -73°; C8 on C10 equatorial; O11 on C10 axial; C16 on C15 equatorial; S18 on C19 equatorial", "energy_above_the_lowest_kj_per_mol": 0.00}
{"conformer": "2", "shape": "C1-N2-C3-C4 -12°; N6-C7-C8-O9 -173°; C7-C8-C10-O11 180°; C8-C10-O11-C12 -73°; C8 on C10 equatorial; O11 on C10 axial; C16 on C15 equatorial; S18 on C19 equatorial", "energy_above_the_lowest_kj_per_mol": 0.11}
{"conformer": "3", "shape": "C1-N2-C3-C4 -10°; N6-C7-C8-O9 -178°; C7-C8-C10-O11 -178°; C8-C10-O11-C12 -73°; C8 on C10 equatorial; O11 on C10 axial; C16 on C15 equatorial; S18 on C19 equatorial", "energy_above_the_lowest_kj_per_mol": 0.23}
{"conformer": "4", "shape": "C1-N2-C3-C4 -169°; N6-C7-C8-O9 152°; C7-C8-C10-O11 -40°; C8-C10-O11-C12 -65°; C8 on C10 equatorial; O11 on C10 axial; C16 on C15 equatorial; S18 on C19 equatorial", "energy_above_the_lowest_kj_per_mol": 1.15}
{"conformer": "5", "shape": "C1-N2-C3-C4 169°; N6-C7-C8-O9 -153°; C7-C8-C10-O11 40°; C8-C10-O11-C12 64°; C8 on C10 equatorial; O11 on C10 axial; C16 on C15 equatorial; S18 on C19 equatorial", "energy_above_the_lowest_kj_per_mol": 3.33}

**CNc1cnnc(C(=O)[C@@]2(OC)CC[C@H]3CCS[C@@H]3C2)c1**

{"conformer": "1", "shape": "C1-N2-C3-C4 -171°; N6-C7-C8-O9 -160°; C7-C8-C10-O11 48°; C8-C10-O11-C12 63°; C8 on C10 axial; O11 on C10 equatorial; C16 on C15 equatorial; S18 on C19 equatorial", "energy_above_the_lowest_kj_per_mol": 0.00}
{"conformer": "2", "shape": "C1-N2-C3-C4 13°; N6-C7-C8-O9 -158°; C7-C8-C10-O11 47°; C8-C10-O11-C12 64°; C8 on C10 axial; O11 on C10 equatorial; C16 on C15 equatorial; S18 on C19 equatorial", "energy_above_the_lowest_kj_per_mol": 2.76}
{"conformer": "3", "shape": "C1-N2-C3-C4 -12°; N6-C7-C8-O9 -160°; C7-C8-C10-O11 47°; C8-C10-O11-C12 64°; C8 on C10 axial; O11 on C10 equatorial; C16 on C15 equatorial; S18 on C19 equatorial", "energy_above_the_lowest_kj_per_mol": 3.13}
{"conformer": "4", "shape": "C1-N2-C3-C4 172°; N6-C7-C8-O9 176°; C7-C8-C10-O11 177°; C8-C10-O11-C12 72°", "energy_above_the_lowest_kj_per_mol": 8.39}

**CNc1cnnc(C(=O)[C@@]2(OC)CC[C@H]3CCS[C@H]3C2)c1**

{"conformer": "1", "shape": "C1-N2-C3-C4 -172°; N6-C7-C8-O9 -173°; C7-C8-C10-O11 180°; C8-C10-O11-C12 -73°; C8 on C10 equatorial; O11 on C10 axial; C16 on C15 axial; S18 on C19 equatorial", "energy_above_the_lowest_kj_per_mol": 0.00}
{"conformer": "2", "shape": "C1-N2-C3-C4 -11°; N6-C7-C8-O9 -175°; C7-C8-C10-O11 -180°; C8-C10-O11-C12 -73°; C8 on C10 equatorial; O11 on C10 axial; C16 on C15 axial; S18 on C19 equatorial", "energy_above_the_lowest_kj_per_mol": 3.19}
{"conformer": "3", "shape": "C1-N2-C3-C4 169°; N6-C7-C8-O9 -155°; C7-C8-C10-O11 41°; C8-C10-O11-C12 63°; C8 on C10 equatorial; O11 on C10 axial; C16 on C15 axial; S18 on C19 equatorial", "energy_above_the_lowest_kj_per_mol": 7.49}
{"conformer": "4", "shape": "C1-N2-C3-C4 -12°; N6-C7-C8-O9 179°; C7-C8-C10-O11 63°; C8-C10-O11-C12 65°; C8 on C10 axial; O11 on C10 equatorial; C16 on C15 equatorial; S18 on C19 axial", "energy_above_the_lowest_kj_per_mol": 9.64}
{"conformer": "5", "shape": "C1-N2-C3-C4 -12°; N6-C7-C8-O9 149°; C7-C8-C10-O11 -38°; C8-C10-O11-C12 -65°; C8 on C10 equatorial; O11 on C10 axial; C16 on C15 axial; S18 on C19 equatorial", "energy_above_the_lowest_kj_per_mol": 9.84}

**CNc1cnnc(C(=O)OCNC(=O)c2cccs2)c1CN**

{"conformer": "1", "shape": "C1-N2-C3-C4 -9°; N6-C7-C8-O9 -66°; C7-C8-O10-C11 173°; C8-O10-C11-N12 -66°; O10-C11-N12-C13 -70°; hydrogen bond N2-H···N22 2.19 Å", "energy_above_the_lowest_kj_per_mol": 0.00}
{"conformer": "2", "shape": "C1-N2-C3-C4 -10°; N6-C7-C8-O9 -66°; C7-C8-O10-C11 174°; C8-O10-C11-N12 -67°; O10-C11-N12-C13 -72°; hydrogen bond N2-H···N22 2.18 Å", "energy_above_the_lowest_kj_per_mol": 2.99}
{"conformer": "3", "shape": "C1-N2-C3-C4 -9°; N6-C7-C8-O9 78°; C7-C8-O10-C11 -173°; C8-O10-C11-N12 63°; O10-C11-N12-C13 72°; hydrogen bond N2-H···N22 2.09 Å", "energy_above_the_lowest_kj_per_mol": 7.53}
{"conformer": "4", "shape": "C1-N2-C3-C4 -9°; N6-C7-C8-O9 -52°; C7-C8-O10-C11 -177°; C8-O10-C11-N12 68°; O10-C11-N12-C13 90°; hydrogen bond N2-H···N22 2.15 Å", "energy_above_the_lowest_kj_per_mol": 10.17}
{"conformer": "5", "shape": "C1-N2-C3-C4 13°; N6-C7-C8-O9 138°; C7-C8-O10-C11 178°; C8-O10-C11-N12 177°; O10-C11-N12-C13 -82°", "energy_above_the_lowest_kj_per_mol": 28.76}

**CNc1cnnc(C(F)(F)F)n1**

{"conformer": "1", "shape": "C1-N2-C3-C4 179°; N6-C7-C8-F9 -121°", "energy_above_the_lowest_kj_per_mol": 0.00}
{"conformer": "2", "shape": "C1-N2-C3-C4 2°; N6-C7-C8-F9 0°", "energy_above_the_lowest_kj_per_mol": 3.74}

**CNc1cnnc(C(F)F)c1**

{"conformer": "1", "shape": "C1-N2-C3-C4 -171°; N6-C7-C8-F9 -122°", "energy_above_the_lowest_kj_per_mol": 0.00}
{"conformer": "2", "shape": "C1-N2-C3-C4 12°; N6-C7-C8-F9 -118°", "energy_above_the_lowest_kj_per_mol": 3.74}